## Geometry (computed, isolated molecules, Å, at the energy minimum)

21
C8H12S
H -4.4637 -0.6810 0.6382
H -3.9356 0.6693 -0.3780
C -1.0899 0.1581 -0.4756
H -1.5873 0.3473 -1.4203
H 2.9743 -0.5096 1.5809
C 2.1242 -0.7783 0.9720
C 0.9405 0.9520 -1.5075
C 2.2242 1.3347 -1.5190
H -3.7020 -1.0130 -0.9252
H 0.3502 1.0742 -2.4096
H 2.3610 -1.3072 0.0611
C -3.7066 -0.3465 -0.0663
H 0.2276 -1.8955 1.2051
H 2.8521 1.2348 -0.6458
S -2.1294 -0.4105 0.8030
H 1.0612 1.0624 1.5397
C 0.2328 0.3963 -0.3581
H 0.8028 -1.0960 2.7362
C 0.8372 -1.1288 1.6581
C 0.9622 0.1788 0.9203
H 2.6642 1.7583 -2.4094
SMILES: C=C/C(=C/SC)C1CC1